Calculated reaction enthalpies from bond strengths (gas phase, 298.15 K, bond dissociation enthalpies in kcal/mol, ±0.6 kcal/mol)

CC(C)c1ccnc(C(F)(F)F)n1 + OO → OC(F)(F)F + CC(C)c1ccnc(O)n1
Broken: C-C in CC(C)c1ccnc(C(F)(F)F)n1 103.5, O-O in OO 50.1
Formed: C-O in OC(F)(F)F 114.6, C-O in CC(C)c1ccnc(O)n1 117.8
ΔH = 153.6 - 232.4 = -78.8 kcal/mol